**Calculated reaction energies (gas phase, 298.15 K, from a machine-learned potential, ±0.6 kcal/mol)**

reaction	type	ΔH (kcal/mol)
FC(F)c1c[nH]c(Cl)c1 + Cl (hydrogen chloride) ⇌ FC(F)c1cc[nH]c1 + ClCl (chlorine)	reverse of the chlorination of the aromatic ring	26.5
FC(F)c1cc[nH]c1Cl + Cl (hydrogen chloride) ⇌ FC(F)c1cc[nH]c1 + ClCl (chlorine)	reverse of the chlorination of the aromatic ring	26.5
Cc1cc[nH]c1 + FCF ⇌ FC(F)c1cc[nH]c1 + C (methane)	reverse of the exchange of groups with methane	-7.4
O=[N+]([O-])c1cc(C(F)F)c[nH]1 + O (water) ⇌ FC(F)c1cc[nH]c1 + O[N+](=O)[O-] (nitric acid)	reverse of the nitration of the aromatic ring with nitric acid	29.5
O=[N+]([O-])c1c[nH]cc1C(F)F + O (water) ⇌ FC(F)c1cc[nH]c1 + O[N+](=O)[O-] (nitric acid)	reverse of the nitration of the aromatic ring with nitric acid	29.0
FC(F)(Cl)c1cc[nH]c1 + Cl (hydrogen chloride) ⇌ FC(F)c1cc[nH]c1 + ClCl (chlorine)	reverse of the chlorination of a saturated carbon	30.2